# Enthalpies of isomers (computed, isolated molecules, 298.15 K)

## C9H12F3N3O5 (±4 kJ/mol)

isomer: enthalpy above the lowest of these (kJ/mol)
O=C(NC[C@H](O)OC(F)(F)F)c1nccn1COCO: 105
CC(=O)NC(=O)N1CNC[C@H](OC(F)(F)F)[C@H]1C(=O)O: 0

## C7H9N7O (±1 kJ/mol)

O/N=C/N(Cc1ncn[nH]1)c1cc[nH]n1: 0
O/N=C\N(Cc1ncn[nH]1)c1cc[nH]n1: 9

## C7H9NO3 (±0.9 kJ/mol)

N#C[C@](O)(C[C@H]1CO1)[C@H]1CO1: 1
N#C[C@](O)(C[C@@H]1CO1)[C@@H]1CO1: 5
N#C[C@](O)(C[C@H]1CO1)[C@@H]1CO1: 5
N#C[C@](O)(C[C@@H]1CO1)[C@H]1CO1: 0

## C16H21NO2S (±1.3 kJ/mol)

CC(=O)[C@H]1[C@H]2CC[C@@H](Oc3ccccc3)N[C@H]2S[C@@H]1C: 0
CC(=O)[C@H]1[C@H]2CC[C@@H](Oc3ccccc3)N[C@H]2S[C@H]1C: 23
CC(=O)[C@H]1[C@H]2CC[C@H](Oc3ccccc3)N[C@@H]2S[C@H]1C: 23
CC(=O)[C@H]1[C@H]2CC[C@H](Oc3ccccc3)N[C@H]2S[C@H]1C: 19

## C9H12N2O2 (±2 kJ/mol)

Cc1ccc(C[C@H](N)[N+](=O)[O-])cc1: 291
Nc1ccc([C@H](N)CC(=O)O)cc1: 0
NC(=O)C[C@H](N)Oc1ccccc1: 33
Nc1ccc([C@](N)(O)CC=O)cc1: 70

## C8H17N (±1.7 kJ/mol)

C[C@H](CCN)CC1CC1: 69
CCC/N=C/CC(C)C: 14
C=CC[C@H](C)CN(C)C: 81
NCCCCCC1CC1: 72
CCC/C=N/CC(C)C: 13
CC/N=C/CC(C)(C)C: 5
CCC/C=C/CN(C)C: 78
CC/C=N/CC(C)(C)C: 0
CC(C)C/C=C/CCN: 27
CCC[C@H](N)CC1CC1: 58
C=CCCCCCCN: 48
C=CC[C@H](N)CC(C)C: 30

## C7H7N3 (±1.9 kJ/mol)

CCc1nccc(C#N)n1: 25
Cc1cccc(N=[N+]=[N-])c1: 135
Cc1nccc(CC#N)n1: 0
[N-]=[N+]=Cc1ccc(N)cc1: 125
N#Cc1ccc(CN)cn1: 39
N=C=NCc1ccncc1: 79
Cc1nccc2c[nH]nc12: 36
N#Cc1nc(C2CC2)c[nH]1: 104

## C14H25N4O2P (±1.3 kJ/mol)

CP(C)[C@]1(O)CCN[C@@]1(C(=O)Nc1ccn[nH]1)C(C)(C)C: 0
CP(C)[C@]1(O)CCN[C@]1(C(=O)Nc1ccn[nH]1)C(C)(C)C: 7